Vibrations (computed, gas phase, harmonic):

CC(=O)O/C(O)=C/C(=O)CCCO, C8H12O5

Vibrational wavenumbers, cm⁻¹: 10, 25, 71, 90, 97, 101, 137, 196, 209, 221, 278, 318, 332, 400, 428, 506, 540, 555, 582, 619, 691, 724, 752, 802, 821, 866, 894, 961, 964, 1003, 1012, 1050, 1051, 1072, 1086, 1109, 1154, 1197, 1209, 1228, 1291, 1309, 1347, 1367, 1388, 1411, 1415, 1435, 1478, 1484, 1485, 1489, 1506, 1517, 1634, 1674, 1847, 2851, 3021, 3040, 3069, 3070, 3091, 3104, 3127, 3146, 3188, 3304, 3768
Zero-point energy: 5.469 eV
Entropy at 298.15 K (vibrations below 60 cm^-1 counted as 60): 490.8 J/(mol K)
Rotational constants (GHz): 1.801, 0.356, 0.321

CC(=O)O/C(O)=C\C(=O)CCCO, C8H12O5

Vibrational wavenumbers, cm⁻¹: 20, 28, 35, 75, 81, 116, 139, 163, 176, 207, 271, 317, 338, 398, 423, 507, 525, 579, 601, 609, 677, 705, 722, 750, 803, 826, 837, 870, 954, 962, 998, 1044, 1052, 1075, 1078, 1108, 1144, 1202, 1229, 1249, 1289, 1295, 1338, 1356, 1388, 1414, 1417, 1446, 1474, 1481, 1482, 1486, 1499, 1516, 1661, 1737, 1794, 3016, 3036, 3064, 3070, 3086, 3100, 3124, 3146, 3191, 3219, 3489, 3734
Zero-point energy: 5.470 eV
Entropy at 298.15 K (vibrations below 60 cm^-1 counted as 60): 498.7 J/(mol K)
Rotational constants (GHz): 1.465, 0.395, 0.341

C=C[C@H](N/C=C\CO)B(O)O, C6H12BNO3

Vibrational wavenumbers, cm⁻¹: 46, 60, 76, 105, 128, 140, 155, 215, 291, 305, 334, 377, 404, 464, 520, 537, 599, 609, 654, 663, 682, 728, 773, 824, 925, 940, 958, 973, 990, 1022, 1023, 1030, 1051, 1064, 1114, 1194, 1203, 1219, 1281, 1319, 1358, 1360, 1382, 1405, 1436, 1448, 1450, 1504, 1515, 1686, 1699, 2985, 3038, 3080, 3152, 3165, 3168, 3212, 3244, 3555, 3811, 3826, 3853
Zero-point energy: 5.166 eV
Entropy at 298.15 K (vibrations below 60 cm^-1 counted as 60): 462.0 J/(mol K)
Rotational constants (GHz): 1.744, 0.648, 0.526

CCC/N=C/F, C4H8FN

Vibrational wavenumbers, cm⁻¹: 78, 116, 206, 263, 300, 369, 476, 600, 789, 888, 922, 953, 1008, 1099, 1124, 1160, 1195, 1278, 1309, 1362, 1381, 1403, 1420, 1489, 1502, 1511, 1516, 1754, 2980, 3036, 3047, 3086, 3090, 3113, 3124, 3126
Zero-point energy: 3.228 eV
Entropy at 298.15 K (vibrations below 60 cm^-1 counted as 60): 343.3 J/(mol K)
Rotational constants (GHz): 7.792, 1.796, 1.581